Computed conformers of NN[C@@H](CC[C@@H]1OCS[C@@H]2CCCC[C@H]12)c1ccccn1 (gas phase, atoms numbered as in the SMILES, hydrogens last, from a machine-learned potential, ±0.1 kcal/mol):

conformer: shape, energy above the lowest (kcal/mol)
1: H22-N1-N2-C3 32°; N1-N2-C3-C4 -175°; N2-C3-C4-C5 -57°; C3-C4-C5-C6 -66°; C4-C5-C6-O7 -63°; C5 on C6 equatorial; C11 on C10 equatorial; C14 on C15 axial; S9 on C10 axial; C6 on C15 equatorial, 0.00
2: H22-N1-N2-C3 38°; N1-N2-C3-C4 179°; N2-C3-C4-C5 -60°; C3-C4-C5-C6 -153°; C4-C5-C6-O7 48°; C5 on C6 equatorial; C11 on C10 equatorial; C14 on C15 axial; S9 on C10 axial; C6 on C15 equatorial, 1.84
3: H22-N1-N2-C3 -156°; N1-N2-C3-C4 -59°; N2-C3-C4-C5 -161°; C3-C4-C5-C6 -180°; C4-C5-C6-O7 -65°; C5 on C6 equatorial; C11 on C10 equatorial; C14 on C15 axial; S9 on C10 axial; C6 on C15 equatorial, 1.96
4: H22-N1-N2-C3 -151°; N1-N2-C3-C4 76°; N2-C3-C4-C5 -178°; C3-C4-C5-C6 57°; C4-C5-C6-O7 177°; C5 on C6 equatorial; C11 on C10 equatorial; C14 on C15 axial; S9 on C10 axial; C6 on C15 equatorial, 2.33
5: H22-N1-N2-C3 29°; N1-N2-C3-C4 76°; N2-C3-C4-C5 -173°; C3-C4-C5-C6 -88°; C4-C5-C6-O7 -71°; C5 on C6 equatorial; C11 on C10 equatorial; C14 on C15 axial; S9 on C10 axial; C6 on C15 equatorial, 2.53